Binding of pairs of molecules (computed, gas phase, best geometry found, against the relaxed molecules far apart, from a machine-learned potential, ±0.1 kcal/mol)

| pair | interaction energy (kcal/mol) | closest contact |
| --- | --- | --- |
| O=[N+]([O-])C[P@@H]Cl with S | -3.0 | O···H 2.44 Å |
| NCP with c1ccoc1 | -3.9 | H···O 2.38 Å |
| OCC1CCC1 with c1ccccc1 | -4.4 | H···C 2.52 Å |
| CO/C=C/Br with CC#N | -4.8 | H···N 2.65 Å |
| C=COCCl with CNC | -5.0 | H···N 2.49 Å |
| CC(=O)CCBr with Br | -5.9 | O···H 1.84 Å |
| C=NO with CCO | -8.6 | H···O 1.88 Å |
| OCC1C=C1 with OC=O | -11.7 | O···H 1.73 Å |